Enthalpies of isomers, calculated (gas phase, 298.15 K)

**C11H22N2 (±0.2 kcal/mol)**

| isomer | relative enthalpy (kcal/mol) |
| --- | --- |
| CC(C)(C)[C@H]1CC[C@@]2(NN)C[C@@H]2C1 | 32.3 |
| CC(C)(C)[C@H]1CC[C@]2(NN)C[C@@H]2C1 | 0.3 |
| CC(C)(C)[C@H]1CC[C@@]2(NN)C[C@H]2C1 | 0.0 |

**C8H6N2O (±0.5 kcal/mol)**

| isomer | relative enthalpy (kcal/mol) |
| --- | --- |
| C#Cc1nccc(C(C)=O)n1 | 46.1 |
| c1cc(-c2ccno2)ccn1 | 36.3 |
| c1cnc(-c2ccco2)nc1 | 18.9 |
| CC(=O)c1ncccc1C#N | 11.5 |
| CC(=O)c1cccc(C#N)n1 | 8.9 |
| Oc1ccnc2ncccc12 | 0.0 |

**C3H9NO2S (±0.3 kcal/mol)**

| isomer | relative enthalpy (kcal/mol) |
| --- | --- |
| C[S@](=O)COCN | 29.1 |
| CNCS(C)(=O)=O | 16.7 |
| NC[C@H](O)[C@@H](O)S | 5.9 |
| CCCS(N)(=O)=O | 0.0 |

**C5H7ClOS (±0.18 kcal/mol)**

| isomer | relative enthalpy (kcal/mol) |
| --- | --- |
| O=C[C@H](/C=C/S)CCl | 0.6 |
| O=C[C@H](/C=C\S)CCl | 0.0 |

**C10H19NO2 (±0.2 kcal/mol)**

| isomer | relative enthalpy (kcal/mol) |
| --- | --- |
| CC[C@H]1C[C@H](NC(C)=O)CC[C@H]1O | 1.4 |
| CC[C@H]1C[C@H](NC(C)=O)CC[C@@H]1O | 1.2 |
| CC[C@H]1C[C@@H](NC(C)=O)CC[C@@H]1O | 0.1 |
| CC[C@H]1C[C@@H](NC(C)=O)CC[C@H]1O | 0.0 |

**C12H17ClN2O (±0.7 kcal/mol)**

| isomer | relative enthalpy (kcal/mol) |
| --- | --- |
| Clc1ccc(O[C@H]2CN[C@@H]3CCCC[C@H]32)[nH]1 | 31.9 |
| CN(C)[C@]1(Cl)CCC[C@@H]1Oc1cccnc1 | 30.4 |
| Clc1c[nH]cc1C[C@H]1NC[C@@H]2OCCC[C@H]12 | 28.8 |
| OCCc1c[nH]cc1/C=N/C1(Cl)CCCC1 | 21.8 |
| CC(C)CNC(=O)[C@H](N)c1ccc(Cl)cc1 | 0.0 |